Reaction enthalpies from bond strengths (computed, gas phase, 298.15 K, bond dissociation enthalpies in kcal/mol, ±0.5 kcal/mol):

C=CCS(=O)(=O)NCCO + S (hydrogen sulfide) -> OCCS + C=CCS(N)(=O)=O
Broken: C-N in C=CCS(=O)(=O)NCCO 91.1, S-H in S (hydrogen sulfide) 90.9
Formed: C-S in OCCS 76.5, N-H in C=CCS(N)(=O)=O 106.4
ΔH = 182.0 - 182.9 = -0.9 kcal/mol